# Tautomeric equilibria, calculated (isolated molecules, 298.15 K, machine-learned potential, ±1.4 kJ/mol)

| tautomer A | tautomer B | ΔH (A to B) (kJ/mol) | ΔG (A to B) (kJ/mol) |
| --- | --- | --- | --- |
| COC(=O)NCBr | COC(O)=NCBr | 78 | 80 |